**Calculated bond dissociation enthalpy by substituent (isolated molecules, 298.15 K, ±0.4 kcal/mol)**

substituent    molecule       product                 bond dissociation enthalpy (kcal/mol)
bromo          COCC(N)CBr     CO[CH]C(N)CBr + [H]     95.9
dimethylamino  COCC(N)CN(C)C  CO[CH]C(N)CN(C)C + [H]  95.5
methoxy        COCC(N)COC     CO[CH]C(N)COC + [H]     96.3
methyl         CCC(N)COC      CCC(N)[CH]OC + [H]      96.1
mercapto       COCC(N)CS      CO[CH]C(N)CS + [H]      95.9